Conformers, calculated (isolated molecules, atoms numbered as in the SMILES, hydrogens last, machine-learned potential, ±0.4 kJ/mol)

COc1ccc(CC(=O)OCc2ccco2)cc1:

conformer: shape | ΔE (kJ/mol)
- 1: C1-O2-C3-C4 179°; C5-C6-C7-C8 -105°; C6-C7-C8-O9 -96°; C7-C8-O10-C11 -168°; C8-O10-C11-C12 78° | 0.00
- 2: C1-O2-C3-C4 179°; C5-C6-C7-C8 -78°; C6-C7-C8-O9 99°; C7-C8-O10-C11 170°; C8-O10-C11-C12 -87° | 2.57
- 3: C1-O2-C3-C4 179°; C5-C6-C7-C8 -96°; C6-C7-C8-O9 -45°; C7-C8-O10-C11 -179°; C8-O10-C11-C12 83° | 3.78
- 4: C1-O2-C3-C4 0°; C5-C6-C7-C8 -83°; C6-C7-C8-O9 -95°; C7-C8-O10-C11 -175°; C8-O10-C11-C12 -176° | 3.84
- 5: C1-O2-C3-C4 1°; C5-C6-C7-C8 -80°; C6-C7-C8-O9 1°; C7-C8-O10-C11 -177°; C8-O10-C11-C12 80° | 3.92

COc1ccc(COC(=O)CC2CCC2)cc1:

- 1: C1-O2-C3-C4 180°; C5-C6-C7-O8 -75°; C6-C7-O8-C9 -78°; C7-O8-C9-O10 -12°; O8-C9-C11-C12 -68° | 0.00
- 2: C1-O2-C3-C4 -2°; C5-C6-C7-O8 102°; C6-C7-O8-C9 -78°; C7-O8-C9-O10 -12°; O8-C9-C11-C12 -71° | 0.02
- 3: C1-O2-C3-C4 -179°; C5-C6-C7-O8 83°; C6-C7-O8-C9 85°; C7-O8-C9-O10 3°; O8-C9-C11-C12 174° | 1.88
- 4: C1-O2-C3-C4 -180°; C5-C6-C7-O8 -81°; C6-C7-O8-C9 -84°; C7-O8-C9-O10 -4°; O8-C9-C11-C12 169° | 1.97
- 5: C1-O2-C3-C4 -1°; C5-C6-C7-O8 84°; C6-C7-O8-C9 84°; C7-O8-C9-O10 4°; O8-C9-C11-C12 -168° | 2.56

COc1ccc(COC(=O)CF)cc1:

- 1: C1-O2-C3-C4 0°; C5-C6-C7-O8 87°; C6-C7-O8-C9 86°; C7-O8-C9-O10 3°; O8-C9-C11-F12 -177° | 0.00
- 2: C1-O2-C3-C4 -179°; C5-C6-C7-O8 -77°; C6-C7-O8-C9 -84°; C7-O8-C9-O10 -3°; O8-C9-C11-F12 2° | 0.38
- 3: C1-O2-C3-C4 1°; C5-C6-C7-O8 -91°; C6-C7-O8-C9 179°; C7-O8-C9-O10 0°; O8-C9-C11-F12 180° | 3.03
- 4: C1-O2-C3-C4 -180°; C5-C6-C7-O8 -95°; C6-C7-O8-C9 178°; C7-O8-C9-O10 0°; O8-C9-C11-F12 -4° | 4.35
- 5: C1-O2-C3-C4 0°; C5-C6-C7-O8 137°; C6-C7-O8-C9 -178°; C7-O8-C9-O10 2°; O8-C9-C11-F12 8° | 5.18